**Calculated bond strengths (isolated molecules, 298.15 K, some bonds left out, from a machine-learned potential, ±3 kJ/mol)**

N#Cc1nc(O)c[nH]1:

{"bond": "O-H", "radicals_formed": "N#Cc1nc([O])c[nH]1 + [H]", "bond_dissociation_enthalpy_kj_per_mol": 362.3}
{"bond": "N-H", "radicals_formed": "N#CC1=NC(O)=C[N]1 + [H]", "bond_dissociation_enthalpy_kj_per_mol": 364.6}
{"bond": "C-O", "radicals_formed": "N#Cc1n[c]c[nH]1 + [OH]", "bond_dissociation_enthalpy_kj_per_mol": 493.4}
{"bond": "C-H", "radicals_formed": "N#Cc1nc(O)[c][nH]1 + [H]", "bond_dissociation_enthalpy_kj_per_mol": 506.8}
{"bond": "C-C", "radicals_formed": "[C]#N + Oc1c[nH][c]n1", "bond_dissociation_enthalpy_kj_per_mol": 567.6}

NNc1ccc2cnc(COc3ncns3)cc2c1:

{"bond": "C-O", "radicals_formed": "[CH2]c1cc2cc(NN)ccc2cn1 + [O]c1ncns1", "bond_dissociation_enthalpy_kj_per_mol": 231.6}
{"bond": "N-N", "radicals_formed": "[NH2] + [NH]c1ccc2cnc(COc3ncns3)cc2c1", "bond_dissociation_enthalpy_kj_per_mol": 232.7}
{"bond": "N-H", "radicals_formed": "N[N]c1ccc2cnc(COc3ncns3)cc2c1 + [H]", "bond_dissociation_enthalpy_kj_per_mol": 320.1}
{"bond": "N-H", "radicals_formed": "[NH]Nc1ccc2cnc(COc3ncns3)cc2c1 + [H]", "bond_dissociation_enthalpy_kj_per_mol": 337.5}
{"bond": "C-N", "radicals_formed": "[NH]N + [c]1ccc2cnc(COc3ncns3)cc2c1", "bond_dissociation_enthalpy_kj_per_mol": 360.7}
{"bond": "C-H", "radicals_formed": "NNc1ccc2cnc([CH]Oc3ncns3)cc2c1 + [H]", "bond_dissociation_enthalpy_kj_per_mol": 366.3}
{"bond": "C-C", "radicals_formed": "NNc1ccc2cn[c]cc2c1 + [CH2]Oc1ncns1", "bond_dissociation_enthalpy_kj_per_mol": 419.2}
{"bond": "C-H", "radicals_formed": "NNc1ccc2[c]nc(COc3ncns3)cc2c1 + [H]", "bond_dissociation_enthalpy_kj_per_mol": 444.3}
{"bond": "C-O", "radicals_formed": "NNc1ccc2cnc(C[O])cc2c1 + [c]1ncns1", "bond_dissociation_enthalpy_kj_per_mol": 444.6}
{"bond": "C-H", "radicals_formed": "NNc1ccc2cnc(COc3n[c]ns3)cc2c1 + [H]", "bond_dissociation_enthalpy_kj_per_mol": 469.3}
{"bond": "C-H", "radicals_formed": "NNc1c[c]c2cnc(COc3ncns3)cc2c1 + [H]", "bond_dissociation_enthalpy_kj_per_mol": 472.9}
{"bond": "C-H", "radicals_formed": "NNc1[c]cc2cnc(COc3ncns3)cc2c1 + [H]", "bond_dissociation_enthalpy_kj_per_mol": 473.5}
{"bond": "C-H", "radicals_formed": "NNc1[c]c2cc(COc3ncns3)ncc2cc1 + [H]", "bond_dissociation_enthalpy_kj_per_mol": 477.5}
{"bond": "C-H", "radicals_formed": "NNc1ccc2cnc(COc3ncns3)[c]c2c1 + [H]", "bond_dissociation_enthalpy_kj_per_mol": 477.6}

C=Cc1ccc2c(NC(C)=O)c[nH]c2c1:

{"bond": "C-N", "radicals_formed": "C=Cc1ccc2c([NH])c[nH]c2c1 + C[C]=O", "bond_dissociation_enthalpy_kj_per_mol": 332.5}
{"bond": "N-H", "radicals_formed": "C=Cc1ccc2c(c1)[N]C=C2NC(C)=O + [H]", "bond_dissociation_enthalpy_kj_per_mol": 358.1}
{"bond": "N-H", "radicals_formed": "C=Cc1ccc2c([N]C(C)=O)c[nH]c2c1 + [H]", "bond_dissociation_enthalpy_kj_per_mol": 372.3}
{"bond": "C-C", "radicals_formed": "C=Cc1ccc2c(N[C]=O)c[nH]c2c1 + [CH3]", "bond_dissociation_enthalpy_kj_per_mol": 372.7}
{"bond": "C-H", "radicals_formed": "[CH2]C(=O)Nc1c[nH]c2cc(C=C)ccc12 + [H]", "bond_dissociation_enthalpy_kj_per_mol": 407.6}
{"bond": "C-H", "radicals_formed": "C=[C]c1ccc2c(NC(C)=O)c[nH]c2c1 + [H]", "bond_dissociation_enthalpy_kj_per_mol": 430.7}
{"bond": "C-H", "radicals_formed": "[CH]=Cc1ccc2c(NC(C)=O)c[nH]c2c1 + [H]", "bond_dissociation_enthalpy_kj_per_mol": 465.2}
{"bond": "C-H", "radicals_formed": "C=Cc1c[c]c2c(NC(C)=O)c[nH]c2c1 + [H]", "bond_dissociation_enthalpy_kj_per_mol": 469.9}
{"bond": "C-H", "radicals_formed": "C=Cc1[c]cc2c(NC(C)=O)c[nH]c2c1 + [H]", "bond_dissociation_enthalpy_kj_per_mol": 471.6}
{"bond": "C-H", "radicals_formed": "C=Cc1[c]c2[nH]cc(NC(C)=O)c2cc1 + [H]", "bond_dissociation_enthalpy_kj_per_mol": 475.5}
{"bond": "C-H", "radicals_formed": "C=Cc1ccc2c(NC(C)=O)[c][nH]c2c1 + [H]", "bond_dissociation_enthalpy_kj_per_mol": 485.1}
{"bond": "C-N", "radicals_formed": "C=Cc1ccc2[c]c[nH]c2c1 + CC([NH])=O", "bond_dissociation_enthalpy_kj_per_mol": 486.8}
{"bond": "C-C", "radicals_formed": "[CH]=C + CC(=O)Nc1c[nH]c2c[c]ccc12", "bond_dissociation_enthalpy_kj_per_mol": 487.4}

C#Cc1cccc2c1NC(NS(=O)(=O)c1cc(OC)n[nH]1)CC2:

{"bond": "C-O", "radicals_formed": "C#Cc1cccc2c1NC(NS(=O)(=O)c1cc([O])n[nH]1)CC2 + [CH3]", "bond_dissociation_enthalpy_kj_per_mol": 281.4}
{"bond": "N-S", "radicals_formed": "C#Cc1cccc2c1NC([NH])CC2 + COc1cc([S](=O)=O)[nH]n1", "bond_dissociation_enthalpy_kj_per_mol": 333.3}
{"bond": "C-H", "radicals_formed": "C#Cc1cccc2c1NC(NS(=O)(=O)c1cc(OC)n[nH]1)C[CH]2 + [H]", "bond_dissociation_enthalpy_kj_per_mol": 357.1}
{"bond": "C-N", "radicals_formed": "C#Cc1cccc2c1N[CH]CC2 + COc1cc(S([NH])(=O)=O)[nH]n1", "bond_dissociation_enthalpy_kj_per_mol": 363.4}
{"bond": "C-H", "radicals_formed": "C#Cc1cccc2c1N[C](NS(=O)(=O)c1cc(OC)n[nH]1)CC2 + [H]", "bond_dissociation_enthalpy_kj_per_mol": 375.9}
{"bond": "N-H", "radicals_formed": "C#Cc1cccc2c1[N]C(NS(=O)(=O)c1cc(OC)n[nH]1)CC2 + [H]", "bond_dissociation_enthalpy_kj_per_mol": 376.7}
{"bond": "C-S", "radicals_formed": "C#Cc1cccc2c1NC(N[S](=O)=O)CC2 + COc1c[c][nH]n1", "bond_dissociation_enthalpy_kj_per_mol": 382.3}
{"bond": "C-H", "radicals_formed": "C#Cc1cccc2c1NC(NS(=O)(=O)c1cc(O[CH2])n[nH]1)CC2 + [H]", "bond_dissociation_enthalpy_kj_per_mol": 412.2}
{"bond": "N-H", "radicals_formed": "C#Cc1cccc2c1NC(NS(=O)(=O)C1=CC(OC)=N[N]1)CC2 + [H]", "bond_dissociation_enthalpy_kj_per_mol": 415.4}
{"bond": "C-H", "radicals_formed": "C#Cc1cccc2c1NC(NS(=O)(=O)c1cc(OC)n[nH]1)[CH]C2 + [H]", "bond_dissociation_enthalpy_kj_per_mol": 420.4}
{"bond": "N-H", "radicals_formed": "C#Cc1cccc2c1NC([N]S(=O)(=O)c1cc(OC)n[nH]1)CC2 + [H]", "bond_dissociation_enthalpy_kj_per_mol": 428.6}
{"bond": "C-O", "radicals_formed": "C#Cc1cccc2c1NC(NS(=O)(=O)c1c[c]n[nH]1)CC2 + C[O]", "bond_dissociation_enthalpy_kj_per_mol": 455.5}
{"bond": "C-H", "radicals_formed": "C#Cc1cc[c]c2c1NC(NS(=O)(=O)c1cc(OC)n[nH]1)CC2 + [H]", "bond_dissociation_enthalpy_kj_per_mol": 471.2}
{"bond": "C-H", "radicals_formed": "C#Cc1c[c]cc2c1NC(NS(=O)(=O)c1cc(OC)n[nH]1)CC2 + [H]", "bond_dissociation_enthalpy_kj_per_mol": 476.4}
{"bond": "C-H", "radicals_formed": "C#Cc1[c]ccc2c1NC(NS(=O)(=O)c1cc(OC)n[nH]1)CC2 + [H]", "bond_dissociation_enthalpy_kj_per_mol": 477.2}
{"bond": "C-H", "radicals_formed": "C#Cc1cccc2c1NC(NS(=O)(=O)c1[c]c(OC)n[nH]1)CC2 + [H]", "bond_dissociation_enthalpy_kj_per_mol": 514.4}
{"bond": "C-H", "radicals_formed": "[C]#Cc1cccc2c1NC(NS(=O)(=O)c1cc(OC)n[nH]1)CC2 + [H]", "bond_dissociation_enthalpy_kj_per_mol": 519.0}
{"bond": "C-C", "radicals_formed": "[C]#C + COc1cc(S(=O)(=O)NC2CCc3ccc[c]c3N2)[nH]n1", "bond_dissociation_enthalpy_kj_per_mol": 599.2}

O=C(CNS(=O)(=O)c1n[nH]nc1[N+](=O)[O-])C1CNCS1:

{"bond": "C-C", "radicals_formed": "O=[C]CNS(=O)(=O)c1n[nH]nc1[N+](=O)[O-] + [CH]1CNCS1", "bond_dissociation_enthalpy_kj_per_mol": 336.9}
{"bond": "N-S", "radicals_formed": "[NH]CC(=O)C1CNCS1 + O=[N+]([O-])c1n[nH]nc1[S](=O)=O", "bond_dissociation_enthalpy_kj_per_mol": 344.7}
{"bond": "C-H", "radicals_formed": "O=C(CNS(=O)(=O)c1n[nH]nc1[N+](=O)[O-])[C]1CNCS1 + [H]", "bond_dissociation_enthalpy_kj_per_mol": 348.4}
{"bond": "C-C", "radicals_formed": "O=[C]C1CNCS1 + [CH2]NS(=O)(=O)c1n[nH]nc1[N+](=O)[O-]", "bond_dissociation_enthalpy_kj_per_mol": 351.4}
{"bond": "C-H", "radicals_formed": "O=C([CH]NS(=O)(=O)c1n[nH]nc1[N+](=O)[O-])C1CNCS1 + [H]", "bond_dissociation_enthalpy_kj_per_mol": 361.3}
{"bond": "C-S", "radicals_formed": "O=C(CN[S](=O)=O)C1CNCS1 + O=[N+]([O-])c1[c]n[nH]n1", "bond_dissociation_enthalpy_kj_per_mol": 372.3}
{"bond": "C-N", "radicals_formed": "[CH2]C(=O)C1CNCS1 + [NH]S(=O)(=O)c1n[nH]nc1[N+](=O)[O-]", "bond_dissociation_enthalpy_kj_per_mol": 378.5}
{"bond": "C-H", "radicals_formed": "O=C(CNS(=O)(=O)c1n[nH]nc1[N+](=O)[O-])C1CN[CH]S1 + [H]", "bond_dissociation_enthalpy_kj_per_mol": 389.3}
{"bond": "C-H", "radicals_formed": "O=C(CNS(=O)(=O)c1n[nH]nc1[N+](=O)[O-])C1[CH]NCS1 + [H]", "bond_dissociation_enthalpy_kj_per_mol": 402.1}
{"bond": "N-H", "radicals_formed": "O=C(CNS(=O)(=O)c1n[nH]nc1[N+](=O)[O-])C1C[N]CS1 + [H]", "bond_dissociation_enthalpy_kj_per_mol": 403.8}
{"bond": "N-H", "radicals_formed": "O=C(C[N]S(=O)(=O)c1n[nH]nc1[N+](=O)[O-])C1CNCS1 + [H]", "bond_dissociation_enthalpy_kj_per_mol": 456.8}
{"bond": "N-H", "radicals_formed": "O=C(CNS(=O)(=O)C1=N[N]N=C1[N+](=O)[O-])C1CNCS1 + [H]", "bond_dissociation_enthalpy_kj_per_mol": 481.3}

C=Cc1cccc(S(=O)(=O)NC)c1:

{"bond": "N-S", "radicals_formed": "C=Cc1cccc([S](=O)=O)c1 + C[NH]", "bond_dissociation_enthalpy_kj_per_mol": 311.4}
{"bond": "C-S", "radicals_formed": "C=Cc1c[c]ccc1 + CN[S](=O)=O", "bond_dissociation_enthalpy_kj_per_mol": 356.3}
{"bond": "C-N", "radicals_formed": "C=Cc1cccc(S([NH])(=O)=O)c1 + [CH3]", "bond_dissociation_enthalpy_kj_per_mol": 380.7}
{"bond": "C-H", "radicals_formed": "[CH2]NS(=O)(=O)c1cccc(C=C)c1 + [H]", "bond_dissociation_enthalpy_kj_per_mol": 401.3}
{"bond": "N-H", "radicals_formed": "C=Cc1cccc(S(=O)(=O)[N]C)c1 + [H]", "bond_dissociation_enthalpy_kj_per_mol": 422.5}
{"bond": "C-H", "radicals_formed": "C=[C]c1cccc(S(=O)(=O)NC)c1 + [H]", "bond_dissociation_enthalpy_kj_per_mol": 433.4}
{"bond": "C-H", "radicals_formed": "[CH]=Cc1cccc(S(=O)(=O)NC)c1 + [H]", "bond_dissociation_enthalpy_kj_per_mol": 465.5}
{"bond": "C-H", "radicals_formed": "C=Cc1c[c]cc(S(=O)(=O)NC)c1 + [H]", "bond_dissociation_enthalpy_kj_per_mol": 473.4}
{"bond": "C-H", "radicals_formed": "C=Cc1[c]ccc(S(=O)(=O)NC)c1 + [H]", "bond_dissociation_enthalpy_kj_per_mol": 474.0}
{"bond": "C-H", "radicals_formed": "C=Cc1[c]c(S(=O)(=O)NC)ccc1 + [H]", "bond_dissociation_enthalpy_kj_per_mol": 475.7}
{"bond": "C-H", "radicals_formed": "C=Cc1cc[c]c(S(=O)(=O)NC)c1 + [H]", "bond_dissociation_enthalpy_kj_per_mol": 479.5}
{"bond": "C-C", "radicals_formed": "[CH]=C + CNS(=O)(=O)c1c[c]ccc1", "bond_dissociation_enthalpy_kj_per_mol": 487.4}

CC(C)c1cc(C(N)=O)ccn1:

{"bond": "C-C", "radicals_formed": "[CH3] + C[CH]c1cc(C(N)=O)ccn1", "bond_dissociation_enthalpy_kj_per_mol": 322.8}
{"bond": "C-H", "radicals_formed": "C[C](C)c1cc(C(N)=O)ccn1 + [H]", "bond_dissociation_enthalpy_kj_per_mol": 361.7}
{"bond": "C-C", "radicals_formed": "C[CH]C + NC(=O)c1c[c]ncc1", "bond_dissociation_enthalpy_kj_per_mol": 411.7}
{"bond": "C-C", "radicals_formed": "CC(C)c1c[c]ccn1 + N[C]=O", "bond_dissociation_enthalpy_kj_per_mol": 413.6}
{"bond": "C-N", "radicals_formed": "CC(C)c1cc([C]=O)ccn1 + [NH2]", "bond_dissociation_enthalpy_kj_per_mol": 415.0}
{"bond": "C-H", "radicals_formed": "[CH2]C(C)c1cc(C(N)=O)ccn1 + [H]", "bond_dissociation_enthalpy_kj_per_mol": 426.9}
{"bond": "C-H", "radicals_formed": "CC(C)c1cc(C(N)=O)c[c]n1 + [H]", "bond_dissociation_enthalpy_kj_per_mol": 447.6}
{"bond": "C-H", "radicals_formed": "CC(C)c1[c]c(C(N)=O)ccn1 + [H]", "bond_dissociation_enthalpy_kj_per_mol": 464.2}
{"bond": "N-H", "radicals_formed": "CC(C)c1cc(C([NH])=O)ccn1 + [H]", "bond_dissociation_enthalpy_kj_per_mol": 464.8}
{"bond": "C-H", "radicals_formed": "CC(C)c1cc(C(N)=O)[c]cn1 + [H]", "bond_dissociation_enthalpy_kj_per_mol": 467.5}